Conformers of Cc1ccc(-c2cc([S@](C)=O)n[nH]2)cc1, calculated (gas phase, atoms numbered as in the SMILES, hydrogens last, ±0.1 kcal/mol):

conformer: shape | energy above the lowest (kcal/mol)
- 1: C4-C5-C6-C7 151°; C7-C8-S9-C10 124° | 0.00
- 2: C4-C5-C6-C7 -152°; C7-C8-S9-C10 117° | 0.00
- 3: C4-C5-C6-C7 26°; C7-C8-S9-C10 123° | 0.01